Bonds broken and formed, calculated (gas phase, 298.15 K, bond dissociation enthalpies in kJ/mol, from a machine-learned potential, ±2 kJ/mol):

C[Si](C)(C)CBCO + bromine (BrBr) → C[Si](C)(C)CBBr + OCBr
Broken: B-C in C[Si](C)(C)CBCO 411.2, Br-Br in bromine (BrBr) 192.5
Formed: B-Br in C[Si](C)(C)CBBr 449.6, C-Br in OCBr 287.5
ΔH = 603.7 - 737.1 = -133.4 kJ/mol

Cc1ccc(CBN(C)C)cc1 + hydrogen ([H][H]) → dimethylamine (CNC) + BCc1ccc(C)cc1
Broken: N-B in Cc1ccc(CBN(C)C)cc1 541.7, H-H in hydrogen ([H][H]) 435.4
Formed: N-H in dimethylamine (CNC) 392.6, B-H in BCc1ccc(C)cc1 438.6
ΔH = 977.1 - 831.2 = 145.9 kJ/mol